**Isomers, computed (gas phase, 298.15 K)**

**C12H22FNO (±0.2 kcal/mol)**

isomer	relative enthalpy (kcal/mol)
CC(C)[C@H]1O[C@H]2[C@H](CCC[C@@H]2N)C[C@@H]1F	4.1
CC(C)[C@H]1O[C@H]2[C@H](CCC[C@H]2N)C[C@@H]1F	7.2
CC(C)[C@H]1O[C@H]2[C@@H](CCC[C@@H]2N)C[C@@H]1F	5.2
CC(C)[C@H]1O[C@@H]2[C@H](CCC[C@@H]2N)C[C@@H]1F	0.0

**C13H16O (±0.6 kcal/mol)**

isomer	relative enthalpy (kcal/mol)
CC(C)[C@H](C=O)/C=C/c1ccccc1	11.7
O=C[C@H]1CCC[C@@H]1Cc1ccccc1	0.0
C=CCC(=O)c1cccc(C(C)C)c1	7.7

**C11H15NO (±0.2 kcal/mol)**

isomer	relative enthalpy (kcal/mol)
CN(/C=C/c1ccco1)CC1CC1	0.0
CN(/C=C\c1ccco1)CC1CC1	4.7